# Reaction enthalpies from bond strengths, computed (gas phase, 298.15 K, bond dissociation enthalpies in kcal/mol, ±0.6 kcal/mol)

COC(=O)c1ccc(CO)cc1 + Cl (hydrogen chloride) → CCl (chloromethane) + O=C(O)c1ccc(CO)cc1: ΔH -2.5 kcal/mol
  broken: C-O in COC(=O)c1ccc(CO)cc1 87.6, Cl-H in Cl (hydrogen chloride) 103.0
  formed: C-Cl in CCl (chloromethane) 83.6, O-H in O=C(O)c1ccc(CO)cc1 109.5

CC(C)c1cccnc1C#N + CCl (chloromethane) → C (methane) + CC(CCl)c1cccnc1C#N: ΔH -4.6 kcal/mol
  broken: H-C in CC(C)c1cccnc1C#N 101.5, C-Cl in CCl (chloromethane) 83.6
  formed: H-C in C (methane) 104.7, C-Cl in CC(CCl)c1cccnc1C#N 85.0